Electron affinities of radicals (calculated, gas phase, 298.15 K, from a machine-learned potential, ±0.02 eV)

radical	anion	electron affinity (eV)
CC(C)(C)c1ncc([NH])cn1	CC(C)(C)c1ncc([NH-])cn1	2.105
[CH2]S(=O)(=O)c1cnc(C(C)(C)C)nc1	[CH2-]S(=O)(=O)c1cnc(C(C)(C)C)nc1	2.734
CC(C)(C)c1ncc([O])cn1	CC(C)(C)c1ncc([O-])cn1	2.790
CC(C)(C)c1ncc([S])cn1	CC(C)(C)c1ncc([S-])cn1	2.808